Electron affinities of radicals (calculated, gas phase, 298.15 K, machine-learned potential, ±0.5 kcal/mol)

| radical | anion | electron affinity (kcal/mol) |
| --- | --- | --- |
| [S]c1cscc1-c1ccccc1 | [S-]c1cscc1-c1ccccc1 | 55.8 |